# Enthalpies of isomers of C12H14N2O3 (calculated, gas phase, 298.15 K, machine-learned potential, ±0.012 eV)

isomer	relative enthalpy (eV)
CN(/C=C/[C@@H]1CO1)Cc1ccc([N+](=O)[O-])cc1	0.000
CN(/C=C\[C@@H]1CO1)Cc1ccc([N+](=O)[O-])cc1	0.158